Proton affinities of COC(O)(CCC#N)C(F)F (computed, isolated molecules, 298.15 K, machine-learned potential, ±0.5 kcal/mol):

{"ion_formed": "COC(O)(CCC#[NH+])C(F)F", "atom": "N", "proton_affinity_kcal_per_mol": 194.1}
{"ion_formed": "C[OH+]C(O)(CCC#N)C(F)F", "atom": "O", "proton_affinity_kcal_per_mol": 190.9}
{"ion_formed": "COC([OH2+])(CCC#N)C(F)F", "atom": "O", "proton_affinity_kcal_per_mol": 186.8}